Conformers (calculated, isolated molecules, atoms numbered as in the SMILES, hydrogens last, ±0.4 kJ/mol)

**Nc1ccc([C@@H](CO)CC=O)cc1**

conformer,shape,relative energy (kJ/mol)
1,H14-N1-C2-C3 27°; C4-C5-C6-C7 -54°; C5-C6-C7-O8 -57°; C6-C7-O8-H21 53°; C5-C6-C9-C10 72°,0.0
2,H14-N1-C2-C3 26°; C4-C5-C6-C7 105°; C5-C6-C7-O8 -59°; C6-C7-O8-H21 57°; C5-C6-C9-C10 57°,0.4
3,H14-N1-C2-C3 -27°; C4-C5-C6-C7 132°; C5-C6-C7-O8 79°; C6-C7-O8-H21 79°; C5-C6-C9-C10 180°; hydrogen bond O8-H···O11 2.12 Å,1.2
4,H14-N1-C2-C3 -26°; C4-C5-C6-C7 123°; C5-C6-C7-O8 -176°; C6-C7-O8-H21 68°; C5-C6-C9-C10 75°,1.7
5,H14-N1-C2-C3 156°; C4-C5-C6-C7 123°; C5-C6-C7-O8 -175°; C6-C7-O8-H21 178°; C5-C6-C9-C10 72°,2.4

**Nc1ccc([C@@H](CO)CCCl)cc1**

conformer,shape,relative energy (kJ/mol)
1,H14-N1-C2-C3 156°; C4-C5-C6-C7 117°; C5-C6-C7-O8 -59°; C6-C7-O8-H21 54°; C5-C6-C9-C10 57°,0.0
2,H14-N1-C2-C3 -156°; C4-C5-C6-C7 121°; C5-C6-C7-O8 -176°; C6-C7-O8-H21 65°; C5-C6-C9-C10 59°,3.8
3,H14-N1-C2-C3 -156°; C4-C5-C6-C7 -82°; C5-C6-C7-O8 62°; C6-C7-O8-H21 -66°; C5-C6-C9-C10 59°,4.9
4,H14-N1-C2-C3 156°; C4-C5-C6-C7 117°; C5-C6-C7-O8 -176°; C6-C7-O8-H21 176°; C5-C6-C9-C10 57°,5.2
5,H14-N1-C2-C3 -156°; C4-C5-C6-C7 109°; C5-C6-C7-O8 -58°; C6-C7-O8-H21 54°; C5-C6-C9-C10 168°,8.3

**Nc1ccc([C@@H](CO)COC(F)(F)F)cc1**

conformer,shape,relative energy (kJ/mol)
1,H17-N1-C2-C3 26°; C4-C5-C6-C7 92°; C5-C6-C7-O8 61°; C6-C7-O8-H24 -67°; C5-C6-C9-O10 169°,0.0
2,H17-N1-C2-C3 -157°; C4-C5-C6-C7 -63°; C5-C6-C7-O8 -59°; C6-C7-O8-H24 57°; C5-C6-C9-O10 175°,0.4
3,H17-N1-C2-C3 27°; C4-C5-C6-C7 92°; C5-C6-C7-O8 61°; C6-C7-O8-H24 -64°; C5-C6-C9-O10 59°,1.8
4,H17-N1-C2-C3 -156°; C4-C5-C6-C7 125°; C5-C6-C7-O8 -160°; C6-C7-O8-H24 -56°; C5-C6-C9-O10 -179°; hydrogen bond O8-H···O10 2.09 Å,2.7
5,H17-N1-C2-C3 -157°; C4-C5-C6-C7 117°; C5-C6-C7-O8 -61°; C6-C7-O8-H24 58°; C5-C6-C9-O10 -70°,3.0

**Nc1ccc(C[C@@H](CO)C(F)(F)F)cc1**

conformer,shape,relative energy (kJ/mol)
1,H16-N1-C2-C3 26°; C4-C5-C6-C7 75°; C5-C6-C7-C8 56°; C6-C7-C8-O9 -85°; C7-C8-O9-H25 67°,0.0
2,H16-N1-C2-C3 -157°; C4-C5-C6-C7 68°; C5-C6-C7-C8 67°; C6-C7-C8-O9 -161°; C7-C8-O9-H25 -64°,0.4
3,H16-N1-C2-C3 -28°; C4-C5-C6-C7 79°; C5-C6-C7-C8 62°; C6-C7-C8-O9 55°; C7-C8-O9-H25 174°,3.3
4,H16-N1-C2-C3 28°; C4-C5-C6-C7 86°; C5-C6-C7-C8 -59°; C6-C7-C8-O9 -58°; C7-C8-O9-H25 -74°,6.3
5,H16-N1-C2-C3 -155°; C4-C5-C6-C7 111°; C5-C6-C7-C8 159°; C6-C7-C8-O9 49°; C7-C8-O9-H25 65°,7.4

**Nc1ccc(C[C@@H](CO)CCO)cc1**

conformer,shape,relative energy (kJ/mol)
1,H15-N1-C2-C3 156°; C4-C5-C6-C7 86°; C5-C6-C7-C8 63°; C6-C7-C8-O9 52°; C7-C8-O9-H24 66°; hydrogen bond O9-H···O12 1.85 Å,0.0
2,H15-N1-C2-C3 -27°; C4-C5-C6-C7 -68°; C5-C6-C7-C8 174°; C6-C7-C8-O9 -161°; C7-C8-O9-H24 -69°; hydrogen bond O9-H···O12 1.85 Å,0.9
3,H15-N1-C2-C3 -156°; C4-C5-C6-C7 110°; C5-C6-C7-C8 172°; C6-C7-C8-O9 -161°; C7-C8-O9-H24 175°; hydrogen bond O12-H···O9 1.85 Å,2.9
4,H15-N1-C2-C3 27°; C4-C5-C6-C7 68°; C5-C6-C7-C8 64°; C6-C7-C8-O9 -166°; C7-C8-O9-H24 -69°; hydrogen bond O9-H···O12 1.85 Å,3.6
5,H15-N1-C2-C3 -157°; C4-C5-C6-C7 66°; C5-C6-C7-C8 66°; C6-C7-C8-O9 -158°; C7-C8-O9-H24 93°; hydrogen bond O12-H···O9 2.05 Å,4.0

**Nc1ccc(C[C@@H](CO)Oc2ccccc2)cc1**

conformer,shape,relative energy (kJ/mol)
1,H19-N1-C2-C3 -157°; C4-C5-C6-C7 85°; C5-C6-C7-C8 69°; C6-C7-C8-O9 59°; C7-C8-O9-H28 56°,0.0
2,H19-N1-C2-C3 28°; C4-C5-C6-C7 84°; C5-C6-C7-C8 64°; C6-C7-C8-O9 57°; C7-C8-O9-H28 55°,2.4
3,H19-N1-C2-C3 155°; C4-C5-C6-C7 85°; C5-C6-C7-C8 177°; C6-C7-C8-O9 62°; C7-C8-O9-H28 54°,3.9
4,H19-N1-C2-C3 -28°; C4-C5-C6-C7 86°; C5-C6-C7-C8 174°; C6-C7-C8-O9 59°; C7-C8-O9-H28 54°,6.3